# Computed effects of one substituent (isolated molecules, 298.15 K, ±2 kJ/mol)

## Deprotonation enthalpy

substituent: molecule | product | deprotonation enthalpy (kJ/mol)
nitro: CSC(O)C(=O)OC[N+](=O)[O-] | CSC(O)C(=O)O[CH-][N+](=O)[O-] | 1442
formyl: CSC(O)C(=O)OCC=O | CSC(O)C(=O)O[CH-]C=O | 1459
acetyl: CSC(O)C(=O)OCC(C)=O | CSC(O)C(=O)O[CH-]C(C)=O | 1461
methylsulfonyl: CSC(O)C(=O)OCS(C)(=O)=O | CSC(O)C(=O)O[CH-]S(C)(=O)=O | 1480
carboxy: CSC(O)C(=O)OCC(=O)O | CSC(O)C(=O)O[CH-]C(=O)O | 1489
cyano: CSC(O)C(=O)OCC#N | CSC(O)C(=O)O[CH-]C#N | 1490
methoxycarbonyl: COC(=O)COC(=O)C(O)SC | COC(=O)[CH-]OC(=O)C(O)SC | 1499
carbamoyl: CSC(O)C(=O)OCC(N)=O | CSC(O)C(=O)O[CH-]C(N)=O | 1522

substituent: molecule | product | deprotonation enthalpy (kJ/mol)
nitro: COC(=O)CCCCC[N+](=O)[O-] | COC(=O)CCCC[CH-][N+](=O)[O-] | 1467
formyl: COC(=O)CCCCCC=O | COC(=O)CCCC[CH-]C=O | 1508
acetyl: COC(=O)CCCCCC(C)=O | COC(=O)CCCC[CH-]C(C)=O | 1509
carboxy: COC(=O)CCCCCC(=O)O | COC(=O)CCCC[CH-]C(=O)O | 1529
methylsulfonyl: COC(=O)CCCCCS(C)(=O)=O | COC(=O)CCCC[CH-]S(C)(=O)=O | 1537
carbamoyl: COC(=O)CCCCCC(N)=O | COC(=O)CCCC[CH-]C(N)=O | 1547
cyano: COC(=O)CCCCCC#N | COC(=O)CCCC[CH-]C#N | 1559

## Proton affinity

substituent: molecule | product | proton affinity (kJ/mol)
cyano: CC#CCOC(=O)OCC#N | CC#CCOC(=[OH+])OCC#N | 805
formyl: CC#CCOC(=O)OCC=O | CC#CCOC(=[OH+])OCC=O | 840
H: CC#CCOC(=O)OC | CC#CCOC(=[OH+])OC | 843
silyl: CC#CCOC(=O)OC[SiH3] | CC#CCOC(=[OH+])OC[SiH3] | 849
methyl: CC#CCOC(=O)OCC | CC#CCOC(=[OH+])OCC | 854
ethyl: CC#CCOC(=O)OCCC | CC#CCOC(=[OH+])OCCC | 859